## Calculated isomers (isolated molecules, 298.15 K)

### C6H10O2 (±0.016 eV)

| isomer | relative enthalpy (eV) |
| --- | --- |
| C[C@@H]1CO[C@@H](C=O)C1 | 0.000 |
| O=C[C@@H]1CC[C@@H]1CO | 0.536 |
| C=C(C)[C@@H]1COCO1 | 0.607 |
| C=CCO[C@@H](O)C=C | 1.007 |
| C=C[C@@H]1O[C@H]1COC | 1.720 |
| C(C[C@H]1CO1)[C@@H]1CO1 | 1.830 |

### C6H7N (±0.007 eV)

| isomer | relative enthalpy (eV) |
| --- | --- |
| C#C/C=C/C(=C)N | 0.000 |
| C#C/C=C\C(=C)N | 0.028 |

### C5H5NO2S2 (±0.02 eV)

| isomer | relative enthalpy (eV) |
| --- | --- |
| CSc1nc(C(=O)O)cs1 | 0.000 |
| COC(=O)c1csc(S)n1 | 0.507 |

### C11H11N3S (±0.03 eV)

| isomer | relative enthalpy (eV) |
| --- | --- |
| Nc1ccccc1SCc1ncccn1 | 0.000 |
| Sc1cccc(CNc2ccncn2)c1 | 0.028 |
| C=Cc1c(C#N)cc(NN)c2c1CCS2 | 1.405 |
| c1cc2cnnnc2c2c1CCSCC2 | 1.594 |